# Calculated vibrations (gas phase, harmonic)

## CSC=C=CCCC(=O)O, C7H10O2S

Frequencies (harmonic, cm-1): 46, 57, 81, 109, 132, 178, 184, 222, 265, 306, 362, 448, 507, 527, 602, 630, 676, 712, 726, 776, 814, 879, 893, 953, 988, 1000, 1005, 1069, 1137, 1167, 1216, 1251, 1272, 1328, 1359, 1374, 1418, 1433, 1468, 1470, 1477, 1492, 1808, 2004, 3044, 3052, 3058, 3084, 3120, 3139, 3146, 3163, 3167, 3763
Zero-point energy: 416 kJ/mol
Entropy at 298.15 K (vibrations below 60 cm^-1 counted as 60): 444.7 J/(mol K)
Rotational constants (GHz): 1.554, 0.877, 0.727

## CSC=C=CCCF, C6H9FS

Frequencies (harmonic, cm-1): 43, 64, 90, 120, 187, 196, 241, 289, 332, 460, 500, 556, 718, 731, 779, 850, 883, 911, 976, 995, 1012, 1087, 1113, 1147, 1235, 1268, 1282, 1353, 1362, 1422, 1437, 1469, 1473, 1485, 1520, 2010, 3034, 3051, 3056, 3101, 3115, 3124, 3144, 3156, 3171
Zero-point energy: 356 kJ/mol
Entropy at 298.15 K (vibrations below 60 cm^-1 counted as 60): 412.0 J/(mol K)
Rotational constants (GHz): 2.988, 0.877, 0.714

## CSC=C=CCN, C5H9NS

Frequencies (harmonic, cm-1): 58, 77, 91, 164, 186, 229, 274, 304, 369, 501, 664, 701, 722, 778, 855, 862, 922, 928, 976, 992, 1102, 1157, 1181, 1259, 1349, 1360, 1393, 1423, 1467, 1483, 1490, 1670, 2004, 3037, 3047, 3073, 3124, 3135, 3154, 3169, 3497, 3576
Zero-point energy: 346 kJ/mol
Entropy at 298.15 K (vibrations below 60 cm^-1 counted as 60): 395.4 J/(mol K)
Rotational constants (GHz): 4.172, 1.055, 1.027

## CSCC=C=CC(C)=O, C7H10OS

Frequencies (harmonic, cm-1): 35, 51, 72, 91, 108, 126, 174, 225, 270, 336, 379, 482, 538, 557, 585, 704, 747, 791, 804, 869, 904, 977, 986, 1012, 1029, 1046, 1123, 1192, 1252, 1268, 1290, 1358, 1398, 1425, 1465, 1472, 1475, 1482, 1491, 1744, 2004, 3043, 3050, 3058, 3116, 3121, 3132, 3149, 3159, 3169, 3171
Zero-point energy: 398 kJ/mol
Entropy at 298.15 K (vibrations below 60 cm^-1 counted as 60): 445.9 J/(mol K)
Rotational constants (GHz): 3.617, 0.508, 0.465